**Computed bond lengths and angles (gas phase, atoms numbered as in the SMILES, hydrogens last)**

**COc1ccc(CSSCc2ccccc2)cc1**

{"bond": "C1-O2", "length_angstrom": 1.414}
{"bond": "O2-C3", "length_angstrom": 1.359}
{"bond": "C3:C4", "length_angstrom": 1.390}
{"bond": "C4:C5", "length_angstrom": 1.397}
{"bond": "C5:C6", "length_angstrom": 1.388}
{"bond": "C6-C7", "length_angstrom": 1.493}
{"bond": "C7-S8", "length_angstrom": 1.834}
{"bond": "S8-S9", "length_angstrom": 2.029}
{"bond": "S9-C10", "length_angstrom": 1.833}
{"bond": "C10-C11", "length_angstrom": 1.498}
{"bond": "C11:C12", "length_angstrom": 1.394}
{"bond": "C12:C13", "length_angstrom": 1.390}
{"bond": "C13:C14", "length_angstrom": 1.391}
{"bond": "C14:C15", "length_angstrom": 1.391}
{"bond": "C15:C16", "length_angstrom": 1.390}
{"bond": "C6:C17", "length_angstrom": 1.400}
{"bond": "C17:C18", "length_angstrom": 1.381}
{"bond": "C18:C3", "length_angstrom": 1.399}
{"bond": "C16:C11", "length_angstrom": 1.395}

{"angle": "C1-O2-C3", "value_degrees": 116.9}
{"angle": "O2-C3-C4", "value_degrees": 124.6}
{"angle": "O2-C3-C18", "value_degrees": 115.7}
{"angle": "C4-C3-C18", "value_degrees": 119.8}
{"angle": "C3-C4-C5", "value_degrees": 119.4}
{"angle": "C4-C5-C6", "value_degrees": 121.4}
{"angle": "C5-C6-C7", "value_degrees": 120.7}
{"angle": "C5-C6-C17", "value_degrees": 118.3}
{"angle": "C7-C6-C17", "value_degrees": 121.0}
{"angle": "C6-C7-S8", "value_degrees": 113.2}
{"angle": "C7-S8-S9", "value_degrees": 102.9}
{"angle": "S8-S9-C10", "value_degrees": 103.2}
{"angle": "S9-C10-C11", "value_degrees": 107.3}
{"angle": "C10-C11-C12", "value_degrees": 120.4}

**O=C(O)C[C@@H](CCC(F)(F)F)c1ccccc1**

{"bond": "O1=C2", "length_angstrom": 1.201}
{"bond": "C2-O3", "length_angstrom": 1.352}
{"bond": "C2-C4", "length_angstrom": 1.503}
{"bond": "C4-C5", "length_angstrom": 1.533}
{"bond": "C5-C6", "length_angstrom": 1.530}
{"bond": "C6-C7", "length_angstrom": 1.521}
{"bond": "C7-C8", "length_angstrom": 1.501}
{"bond": "C8-F9", "length_angstrom": 1.339}
{"bond": "C8-F10", "length_angstrom": 1.341}
{"bond": "C8-F11", "length_angstrom": 1.340}
{"bond": "C5-C12", "length_angstrom": 1.512}
{"bond": "C12:C13", "length_angstrom": 1.393}
{"bond": "C13:C14", "length_angstrom": 1.392}
{"bond": "C14:C15", "length_angstrom": 1.389}
{"bond": "C15:C16", "length_angstrom": 1.392}
{"bond": "C16:C17", "length_angstrom": 1.389}
{"bond": "C17:C12", "length_angstrom": 1.396}

{"angle": "O1-C2-O3", "value_degrees": 122.5}
{"angle": "O1-C2-C4", "value_degrees": 125.8}
{"angle": "O3-C2-C4", "value_degrees": 111.8}
{"angle": "C2-C4-C5", "value_degrees": 113.0}
{"angle": "C4-C5-C6", "value_degrees": 109.6}
{"angle": "C4-C5-C12", "value_degrees": 111.3}
{"angle": "C6-C5-C12", "value_degrees": 112.3}
{"angle": "C5-C6-C7", "value_degrees": 111.8}
{"angle": "C6-C7-C8", "value_degrees": 112.6}
{"angle": "C7-C8-F9", "value_degrees": 111.4}
{"angle": "C7-C8-F10", "value_degrees": 112.1}
{"angle": "C7-C8-F11", "value_degrees": 112.0}
{"angle": "F9-C8-F10", "value_degrees": 107.0}
{"angle": "F9-C8-F11", "value_degrees": 107.1}

**C=C/C=C\C(=C)CO**

{"bond": "C1=C2", "length_angstrom": 1.339}
{"bond": "C2-C3", "length_angstrom": 1.452}
{"bond": "C3=C4", "length_angstrom": 1.346}
{"bond": "C4-C5", "length_angstrom": 1.470}
{"bond": "C5=C6", "length_angstrom": 1.337}
{"bond": "C5-C7", "length_angstrom": 1.508}
{"bond": "C7-O8", "length_angstrom": 1.410}

{"angle": "C1-C2-C3", "value_degrees": 122.5}
{"angle": "C2-C3-C4", "value_degrees": 126.5}
{"angle": "C3-C4-C5", "value_degrees": 126.8}
{"angle": "C4-C5-C6", "value_degrees": 123.5}
{"angle": "C4-C5-C7", "value_degrees": 114.4}
{"angle": "C6-C5-C7", "value_degrees": 122.1}
{"angle": "C5-C7-O8", "value_degrees": 114.8}

**CN(C)C(=C=O)CC(N)=O**

{"bond": "C1-N2", "length_angstrom": 1.461}
{"bond": "N2-C3", "length_angstrom": 1.456}
{"bond": "N2-C4", "length_angstrom": 1.436}
{"bond": "C4=C5", "length_angstrom": 1.323}
{"bond": "C5=O6", "length_angstrom": 1.167}
{"bond": "C4-C7", "length_angstrom": 1.503}
{"bond": "C7-C8", "length_angstrom": 1.526}
{"bond": "C8-N9", "length_angstrom": 1.353}
{"bond": "C8=O10", "length_angstrom": 1.216}

{"angle": "C1-N2-C3", "value_degrees": 110.9}
{"angle": "C1-N2-C4", "value_degrees": 112.0}
{"angle": "C3-N2-C4", "value_degrees": 113.1}
{"angle": "N2-C4-C5", "value_degrees": 120.0}
{"angle": "N2-C4-C7", "value_degrees": 119.7}
{"angle": "C5-C4-C7", "value_degrees": 120.3}
{"angle": "C4-C5-O6", "value_degrees": 176.2}
{"angle": "C4-C7-C8", "value_degrees": 115.5}
{"angle": "C7-C8-N9", "value_degrees": 115.2}
{"angle": "C7-C8-O10", "value_degrees": 121.1}
{"angle": "N9-C8-O10", "value_degrees": 123.7}

**N#C[C@@H]1N[C@H]1C(F)F**

{"bond": "N1#C2", "length_angstrom": 1.157}
{"bond": "C2-C3", "length_angstrom": 1.443}
{"bond": "C3-N4", "length_angstrom": 1.473}
{"bond": "N4-C5", "length_angstrom": 1.456}
{"bond": "C5-C6", "length_angstrom": 1.501}
{"bond": "C6-F7", "length_angstrom": 1.356}
{"bond": "C6-F8", "length_angstrom": 1.352}
{"bond": "C5-C3", "length_angstrom": 1.483}

{"angle": "N1-C2-C3", "value_degrees": 178.0}
{"angle": "C2-C3-N4", "value_degrees": 118.4}
{"angle": "C2-C3-C5", "value_degrees": 117.7}
{"angle": "N4-C3-C5", "value_degrees": 59.0}
{"angle": "C3-N4-C5", "value_degrees": 60.8}
{"angle": "N4-C5-C6", "value_degrees": 115.2}
{"angle": "N4-C5-C3", "value_degrees": 60.2}
{"angle": "C6-C5-C3", "value_degrees": 120.0}
{"angle": "C5-C6-F7", "value_degrees": 108.8}
{"angle": "C5-C6-F8", "value_degrees": 110.8}
{"angle": "F7-C6-F8", "value_degrees": 107.7}

**CN[C@@H]1C[C@@H](C(=O)N[C@@H]2CCCOC2)CC[C@H]1CNc1cnno1**

{"bond": "C1-N2", "length_angstrom": 1.458}
{"bond": "N2-C3", "length_angstrom": 1.462}
{"bond": "C3-C4", "length_angstrom": 1.525}
{"bond": "C4-C5", "length_angstrom": 1.530}
{"bond": "C5-C6", "length_angstrom": 1.515}
{"bond": "C6=O7", "length_angstrom": 1.221}
{"bond": "C6-N8", "length_angstrom": 1.359}
{"bond": "N8-C9", "length_angstrom": 1.449}
{"bond": "C9-C10", "length_angstrom": 1.520}
{"bond": "C10-C11", "length_angstrom": 1.525}
{"bond": "C11-C12", "length_angstrom": 1.519}
{"bond": "C12-O13", "length_angstrom": 1.416}
{"bond": "O13-C14", "length_angstrom": 1.411}
{"bond": "C5-C15", "length_angstrom": 1.530}
{"bond": "C15-C16", "length_angstrom": 1.525}
{"bond": "C16-C17", "length_angstrom": 1.529}
{"bond": "C17-C18", "length_angstrom": 1.532}
{"bond": "C18-N19", "length_angstrom": 1.453}
{"bond": "N19-C20", "length_angstrom": 1.351}
{"bond": "C20:C21", "length_angstrom": 1.374}
{"bond": "C21:N22", "length_angstrom": 1.366}
{"bond": "N22:N23", "length_angstrom": 1.243}
{"bond": "N23:O24", "length_angstrom": 1.496}
{"bond": "C17-C3", "length_angstrom": 1.533}
{"bond": "O24:C20", "length_angstrom": 1.321}
{"bond": "C14-C9", "length_angstrom": 1.527}

{"angle": "C1-N2-C3", "value_degrees": 113.8}
{"angle": "N2-C3-C4", "value_degrees": 109.0}
{"angle": "N2-C3-C17", "value_degrees": 110.2}
{"angle": "C4-C3-C17", "value_degrees": 111.2}
{"angle": "C3-C4-C5", "value_degrees": 112.6}
{"angle": "C4-C5-C6", "value_degrees": 109.1}
{"angle": "C4-C5-C15", "value_degrees": 110.3}
{"angle": "C6-C5-C15", "value_degrees": 109.4}
{"angle": "C5-C6-O7", "value_degrees": 121.8}
{"angle": "C5-C6-N8", "value_degrees": 115.8}
{"angle": "O7-C6-N8", "value_degrees": 122.3}
{"angle": "C6-N8-C9", "value_degrees": 122.2}
{"angle": "N8-C9-C10", "value_degrees": 110.7}
{"angle": "N8-C9-C14", "value_degrees": 110.5}